# Acidities, computed (isolated molecules, 298.15 K, machine-learned potential, ±0.6 kcal/mol)

## O=CC=C(O)CC(=O)O

| ion formed | atom | deprotonation enthalpy (kcal/mol) |
| --- | --- | --- |
| O=CC=C([O-])CC(=O)O | O | 320.3 |
| O=CC=C(O)[CH-]C(=O)O | C | 329.6 |

## O=[N+]([O-])c1ccc(C=C(O)CC(F)F)cc1

| ion formed | atom | deprotonation enthalpy (kcal/mol) |
| --- | --- | --- |
| O=[N+]([O-])c1ccc(C=C([O-])CC(F)F)cc1 | O | 319.2 |

## O=[N+]([O-])c1ccc(C=C(O)CC2CCC2)cc1

| ion formed | atom | deprotonation enthalpy (kcal/mol) |
| --- | --- | --- |
| O=[N+]([O-])c1ccc(C=C([O-])CC2CCC2)cc1 | O | 325.0 |